Computed proton affinities of COC=CC=CCC(=O)O (gas phase, 298.15 K, ±2 kJ/mol)

ion formed: atom, proton affinity (kJ/mol)
COC=CC=CCC(O)=[OH+]: O, 841
C[OH+]C=CC=CCC(=O)O: O, 776